Computed conformers (isolated molecules, atoms numbered as in the SMILES, hydrogens last, ±0.4 kJ/mol):

**C[C@H]1C[C@H](Br)[C@]1(Cl)N(C(=O)NCO)[Si](C)(C)C**

{"conformer": "1", "shape": "C4-C6-N8-C9 -141°; C6-N8-C9-O10 -19°; N8-C9-N11-C12 -178°; C9-N11-C12-O13 64°; N11-C12-O13-H28 -67°; hydrogen bond O13-H···O10 2.24 Å", "delta_e_kj_per_mol": 0.0}
{"conformer": "2", "shape": "C4-C6-N8-C9 45°; C6-N8-C9-O10 -157°; N8-C9-N11-C12 178°; C9-N11-C12-O13 -64°; N11-C12-O13-H28 66°; hydrogen bond O13-H···O10 2.23 Å", "delta_e_kj_per_mol": 1.0}
{"conformer": "3", "shape": "C4-C6-N8-C9 -145°; C6-N8-C9-O10 -23°; N8-C9-N11-C12 169°; C9-N11-C12-O13 -65°; N11-C12-O13-H28 71°", "delta_e_kj_per_mol": 6.6}
{"conformer": "4", "shape": "C4-C6-N8-C9 43°; C6-N8-C9-O10 -151°; N8-C9-N11-C12 -164°; C9-N11-C12-O13 100°; N11-C12-O13-H28 -63°", "delta_e_kj_per_mol": 7.9}

**C[C@H]1C[C@@H](Br)[C@@]1(Cl)N(C(=O)NCO)[Si](C)(C)C**

{"conformer": "1", "shape": "C4-C6-N8-C9 155°; C6-N8-C9-O10 -160°; N8-C9-N11-C12 175°; C9-N11-C12-O13 -64°; N11-C12-O13-H28 67°; hydrogen bond O13-H···O10 2.25 Å", "delta_e_kj_per_mol": 0.0}
{"conformer": "2", "shape": "C4-C6-N8-C9 155°; C6-N8-C9-O10 -157°; N8-C9-N11-C12 -179°; C9-N11-C12-O13 66°; N11-C12-O13-H28 -70°; hydrogen bond O13-H···O10 2.28 Å", "delta_e_kj_per_mol": 4.3}
{"conformer": "3", "shape": "C4-C6-N8-C9 -37°; C6-N8-C9-O10 152°; N8-C9-N11-C12 166°; C9-N11-C12-O13 -110°; N11-C12-O13-H28 61°", "delta_e_kj_per_mol": 9.6}
{"conformer": "4", "shape": "C4-C6-N8-C9 -40°; C6-N8-C9-O10 156°; N8-C9-N11-C12 -178°; C9-N11-C12-O13 -69°; N11-C12-O13-H28 66°", "delta_e_kj_per_mol": 11.5}
{"conformer": "5", "shape": "C4-C6-N8-C9 -41°; C6-N8-C9-O10 -23°; N8-C9-N11-C12 -180°; C9-N11-C12-O13 -69°; N11-C12-O13-H28 69°; hydrogen bond O13-H···O10 2.30 Å", "delta_e_kj_per_mol": 15.1}

**CC(=O)N[C@H]1CCC[C@H]2CCCC[C@@H]21**

{"conformer": "1", "shape": "C1-C2-N4-C5 178°; C2-N4-C5-C6 133°; N4 on C5 equatorial; C10 on C9 equatorial; C13 on C14 equatorial; C8 on C9 equatorial; C5 on C14 equatorial", "delta_e_kj_per_mol": 0.0}
{"conformer": "2", "shape": "C1-C2-N4-C5 -173°; C2-N4-C5-C6 83°; N4 on C5 equatorial; C10 on C9 equatorial; C13 on C14 equatorial; C8 on C9 equatorial; C5 on C14 equatorial", "delta_e_kj_per_mol": 1.1}
{"conformer": "3", "shape": "C1-C2-N4-C5 -177°; C2-N4-C5-C6 -67°; N4 on C5 equatorial; C10 on C9 equatorial; C13 on C14 equatorial; C8 on C9 equatorial; C5 on C14 equatorial", "delta_e_kj_per_mol": 6.0}
{"conformer": "4", "shape": "C1-C2-N4-C5 -8°; C2-N4-C5-C6 129°; N4 on C5 equatorial; C10 on C9 equatorial; C13 on C14 equatorial; C8 on C9 equatorial; C5 on C14 equatorial", "delta_e_kj_per_mol": 9.6}
{"conformer": "5", "shape": "C1-C2-N4-C5 8°; C2-N4-C5-C6 92°; N4 on C5 equatorial; C10 on C9 equatorial; C13 on C14 equatorial; C8 on C9 equatorial; C5 on C14 equatorial", "delta_e_kj_per_mol": 10.1}